Effects of one substituent, computed (gas phase, 298.15 K, ±0.6 kcal/mol)

Deprotonation enthalpy

{"substituent": "nitro", "molecule": "CSc1cccc(OC[N+](=O)[O-])c1", "product": "CSc1cccc(O[CH-][N+](=O)[O-])c1", "deprotonation_enthalpy_kcal_per_mol": 346.6}
{"substituent": "formyl", "molecule": "CSc1cccc(OCC=O)c1", "product": "CSc1cccc(O[CH-]C=O)c1", "deprotonation_enthalpy_kcal_per_mol": 350.3}
{"substituent": "acetyl", "molecule": "CSc1cccc(OCC(C)=O)c1", "product": "CSc1cccc(O[CH-]C(C)=O)c1", "deprotonation_enthalpy_kcal_per_mol": 354.6}
{"substituent": "methylsulfonyl", "molecule": "CSc1cccc(OCS(C)(=O)=O)c1", "product": "CSc1cccc(O[CH-]S(C)(=O)=O)c1", "deprotonation_enthalpy_kcal_per_mol": 357.0}
{"substituent": "carboxy", "molecule": "CSc1cccc(OCC(=O)O)c1", "product": "CSc1cccc(O[CH-]C(=O)O)c1", "deprotonation_enthalpy_kcal_per_mol": 358.1}
{"substituent": "cyano", "molecule": "CSc1cccc(OCC#N)c1", "product": "CSc1cccc(O[CH-]C#N)c1", "deprotonation_enthalpy_kcal_per_mol": 360.5}
{"substituent": "methoxycarbonyl", "molecule": "COC(=O)COc1cccc(SC)c1", "product": "COC(=O)[CH-]Oc1cccc(SC)c1", "deprotonation_enthalpy_kcal_per_mol": 361.8}
{"substituent": "carbamoyl", "molecule": "CSc1cccc(OCC(N)=O)c1", "product": "CSc1cccc(O[CH-]C(N)=O)c1", "deprotonation_enthalpy_kcal_per_mol": 366.7}

Hydrolysis of the C(=O)-N bond with O

{"substituent": "fluoro", "molecule": "O=C(NCF)c1cccc(Cc2ccccc2)c1", "product": "NCF + O=C(O)c1cccc(Cc2ccccc2)c1", "reaction_enthalpy_kcal_per_mol": 0.4}
{"substituent": "chloro", "molecule": "O=C(NCCl)c1cccc(Cc2ccccc2)c1", "product": "NCCl + O=C(O)c1cccc(Cc2ccccc2)c1", "reaction_enthalpy_kcal_per_mol": 1.2}
{"substituent": "bromo", "molecule": "O=C(NCBr)c1cccc(Cc2ccccc2)c1", "product": "NCBr + O=C(O)c1cccc(Cc2ccccc2)c1", "reaction_enthalpy_kcal_per_mol": 1.5}
{"substituent": "mercapto", "molecule": "O=C(NCS)c1cccc(Cc2ccccc2)c1", "product": "NCS + O=C(O)c1cccc(Cc2ccccc2)c1", "reaction_enthalpy_kcal_per_mol": 4.8}
{"substituent": "amino", "molecule": "NCNC(=O)c1cccc(Cc2ccccc2)c1", "product": "NCN + O=C(O)c1cccc(Cc2ccccc2)c1", "reaction_enthalpy_kcal_per_mol": 5.8}
{"substituent": "hydroxy", "molecule": "O=C(NCO)c1cccc(Cc2ccccc2)c1", "product": "NCO + O=C(O)c1cccc(Cc2ccccc2)c1", "reaction_enthalpy_kcal_per_mol": 5.8}
{"substituent": "H", "molecule": "CNC(=O)c1cccc(Cc2ccccc2)c1", "product": "CN + O=C(O)c1cccc(Cc2ccccc2)c1", "reaction_enthalpy_kcal_per_mol": 5.9}
{"substituent": "methyl", "molecule": "CCNC(=O)c1cccc(Cc2ccccc2)c1", "product": "CCN + O=C(O)c1cccc(Cc2ccccc2)c1", "reaction_enthalpy_kcal_per_mol": 6.1}

Proton affinity

{"substituent": "nitro", "molecule": "CC(C)(C)c1cnc([N+](=O)[O-])cn1", "product": "CC(C)(C)c1cnc([N+](=O)[O-])c[nH+]1", "proton_affinity_kcal_per_mol": 206.1}
{"substituent": "carboxy", "molecule": "CC(C)(C)c1cnc(C(=O)O)cn1", "product": "CC(C)(C)c1cnc(C(=O)O)c[nH+]1", "proton_affinity_kcal_per_mol": 212.6}
{"substituent": "acetyl", "molecule": "CC(=O)c1cnc(C(C)(C)C)cn1", "product": "CC(=O)c1c[nH+]c(C(C)(C)C)cn1", "proton_affinity_kcal_per_mol": 216.7}
{"substituent": "ethynyl", "molecule": "C#Cc1cnc(C(C)(C)C)cn1", "product": "C#Cc1c[nH+]c(C(C)(C)C)cn1", "proton_affinity_kcal_per_mol": 217.3}
{"substituent": "methoxycarbonyl", "molecule": "COC(=O)c1cnc(C(C)(C)C)cn1", "product": "COC(=O)c1c[nH+]c(C(C)(C)C)cn1", "proton_affinity_kcal_per_mol": 217.6}
{"substituent": "acetoxy", "molecule": "CC(=O)Oc1cnc(C(C)(C)C)cn1", "product": "CC(=O)Oc1c[nH+]c(C(C)(C)C)cn1", "proton_affinity_kcal_per_mol": 219.6}
{"substituent": "hydroxymethyl", "molecule": "CC(C)(C)c1cnc(CO)cn1", "product": "CC(C)(C)c1cnc(CO)c[nH+]1", "proton_affinity_kcal_per_mol": 222.0}
{"substituent": "phenyl", "molecule": "CC(C)(C)c1cnc(-c2ccccc2)cn1", "product": "CC(C)(C)c1cnc(-c2ccccc2)c[nH+]1", "proton_affinity_kcal_per_mol": 223.1}
{"substituent": "cyclopropyl", "molecule": "CC(C)(C)c1cnc(C2CC2)cn1", "product": "CC(C)(C)c1cnc(C2CC2)c[nH+]1", "proton_affinity_kcal_per_mol": 223.1}
{"substituent": "amino", "molecule": "CC(C)(C)c1cnc(N)cn1", "product": "CC(C)(C)c1cnc(N)c[nH+]1", "proton_affinity_kcal_per_mol": 224.6}
{"substituent": "benzyl", "molecule": "CC(C)(C)c1cnc(Cc2ccccc2)cn1", "product": "CC(C)(C)c1cnc(Cc2ccccc2)c[nH+]1", "proton_affinity_kcal_per_mol": 224.7}
{"substituent": "aminomethyl", "molecule": "CC(C)(C)c1cnc(CN)cn1", "product": "CC(C)(C)c1cnc(CN)c[nH+]1", "proton_affinity_kcal_per_mol": 225.4}